Conformers, computed (isolated molecules, atoms numbered as in the SMILES, hydrogens last, ±0.4 kJ/mol)

CO[C@]1(Cl)OC[C@H]2CNC[C@@](C(N)=O)([N+](=O)[O-])[C@]21N(C)C(=O)O

| conformer | shape | energy above the lowest (kJ/mol) |
| --- | --- | --- |
| 1 | C1-O2-C3-Cl4 61°; C10-C11-C12-N13 168°; C11-C12-N13-H35 -173°; C10-C11-N15-O16 174°; C11-C18-N19-C20 93°; hydrogen bond N13-H···O16 2.05 Å | 0.0 |
| 2 | C1-O2-C3-Cl4 72°; C10-C11-C12-N13 -51°; C11-C12-N13-H35 176°; C10-C11-N15-O16 127°; C11-C18-N19-C20 61°; hydrogen bond N13-H···N9 1.98 Å | 4.1 |
| 3 | C1-O2-C3-Cl4 72°; C10-C11-C12-N13 82°; C11-C12-N13-H35 -9°; C10-C11-N15-O16 135°; C11-C18-N19-C20 44°; hydrogen bond N13-H···O17 2.00 Å | 7.7 |
| 4 | C1-O2-C3-Cl4 61°; C10-C11-C12-N13 133°; C11-C12-N13-H35 -11°; C10-C11-N15-O16 72°; C11-C18-N19-C20 -88°; C6 on C7 axial; C12 on C11 equatorial; N15 on C11 axial; N19 on C18 axial; C3 on C18 equatorial; hydrogen bond N9-H···O16 2.21 Å; hydrogen bond N13-H···O17 1.99 Å | 11.3 |
| 5 | C1-O2-C3-Cl4 69°; C10-C11-C12-N13 -51°; C11-C12-N13-H35 21°; C10-C11-N15-O16 114°; C11-C18-N19-C20 -119°; hydrogen bond N13-H···N9 1.97 Å; hydrogen bond O23-H···O2 1.78 Å; hydrogen bond O23-H···O16 2.07 Å | 21.0 |

CO[C@]1(Cl)OC[C@H]2CNC[C@@](C(N)=O)([N+](=O)[O-])[C@@]21N(C)C(=O)O

| conformer | shape | energy above the lowest (kJ/mol) |
| --- | --- | --- |
| 1 | C1-O2-C3-Cl4 58°; C10-C11-C12-N13 172°; C11-C12-N13-H35 -173°; C10-C11-N15-O16 -97°; C11-C18-N19-C20 136°; hydrogen bond N9-H···O17 2.20 Å; hydrogen bond N13-H···O22 1.87 Å | 0.0 |
| 2 | C1-O2-C3-Cl4 63°; C10-C11-C12-N13 -40°; C11-C12-N13-H35 12°; C10-C11-N15-O16 161°; C11-C18-N19-C20 -45°; C6 on C7 equatorial; C12 on C11 axial; N15 on C11 equatorial; N19 on C18 axial; C3 on C18 equatorial; hydrogen bond N13-H···N9 1.93 Å | 6.8 |
| 3 | C1-O2-C3-Cl4 69°; C10-C11-C12-N13 132°; C11-C12-N13-H35 32°; C10-C11-N15-O16 165°; C11-C18-N19-C20 -31°; hydrogen bond N13-H···O16 2.09 Å | 17.8 |
| 4 | C1-O2-C3-Cl4 61°; C10-C11-C12-N13 -39°; C11-C12-N13-H35 167°; C10-C11-N15-O16 -24°; C11-C18-N19-C20 -44°; C6 on C7 equatorial; C12 on C11 axial; N15 on C11 equatorial; N19 on C18 axial; C3 on C18 equatorial; hydrogen bond N13-H···N9 1.94 Å | 21.6 |

O=C(OO)[C@H]1CCC[C@H](CO)C1

| conformer | shape | energy above the lowest (kJ/mol) |
| --- | --- | --- |
| 1 | O1-C2-O3-O4 -2°; C2-O3-O4-H13 2°; O1-C2-C5-C6 -27°; C8-C9-C10-O11 176°; C9-C10-O11-H24 -180°; C2 on C5 axial; C10 on C9 equatorial; hydrogen bond O4-H···O1 1.83 Å | 0.0 |
| 2 | O1-C2-O3-O4 0°; C2-O3-O4-H13 0°; O1-C2-C5-C6 -63°; C8-C9-C10-O11 60°; C9-C10-O11-H24 180°; C2 on C5 equatorial; C10 on C9 axial; hydrogen bond O4-H···O1 1.83 Å | 0.6 |
| 3 | O1-C2-O3-O4 1°; C2-O3-O4-H13 -1°; O1-C2-C5-C6 -72°; C8-C9-C10-O11 178°; C9-C10-O11-H24 -64°; C2 on C5 equatorial; C10 on C9 axial; hydrogen bond O4-H···O1 1.83 Å | 0.8 |
| 4 | O1-C2-O3-O4 1°; C2-O3-O4-H13 -1°; O1-C2-C5-C6 -70°; C8-C9-C10-O11 -66°; C9-C10-O11-H24 -179°; C2 on C5 equatorial; C10 on C9 axial; hydrogen bond O4-H···O1 1.83 Å | 2.7 |
| 5 | O1-C2-O3-O4 0°; C2-O3-O4-H13 1°; O1-C2-C5-C6 113°; C8-C9-C10-O11 64°; C9-C10-O11-H24 -73°; C2 on C5 equatorial; C10 on C9 axial; hydrogen bond O4-H···O1 1.83 Å | 8.4 |